## Conformers, computed (isolated molecules, atoms numbered as in the SMILES, hydrogens last, ±0.1 kcal/mol)

### C#Cc1nc(CSc2ccccc2)cc(Cl)c1Oc1ccon1

| conformer | shape | relative energy (kcal/mol) |
| --- | --- | --- |
| 1 | N4-C5-C6-S7 -79°; C5-C6-S7-C8 -52°; C6-S7-C8-C9 92°; C15-C17-O18-C19 -87°; C17-O18-C19-C20 179° | 0.00 |
| 2 | N4-C5-C6-S7 -104°; C5-C6-S7-C8 52°; C6-S7-C8-C9 -93°; C15-C17-O18-C19 -87°; C17-O18-C19-C20 -179° | 0.06 |
| 3 | N4-C5-C6-S7 -133°; C5-C6-S7-C8 58°; C6-S7-C8-C9 -161°; C15-C17-O18-C19 90°; C17-O18-C19-C20 179° | 1.06 |
| 4 | N4-C5-C6-S7 -142°; C5-C6-S7-C8 57°; C6-S7-C8-C9 20°; C15-C17-O18-C19 -92°; C17-O18-C19-C20 -179° | 1.16 |
| 5 | N4-C5-C6-S7 -138°; C5-C6-S7-C8 63°; C6-S7-C8-C9 11°; C15-C17-O18-C19 -91°; C17-O18-C19-C20 -178° | 1.16 |

### C#Cc1nc(Cl)c(NC(C)=O)c2cc(OC)c(NO)cc12

| conformer | shape | relative energy (kcal/mol) |
| --- | --- | --- |
| 1 | C5-C7-N8-C9 -121°; C7-N8-C9-C10 166°; C13-C14-O15-C16 -3°; C14-C17-N18-O19 -158°; C17-N18-O19-H32 -121° | 0.00 |
| 2 | C5-C7-N8-C9 97°; C7-N8-C9-C10 8°; C13-C14-O15-C16 0°; C14-C17-N18-O19 -158°; C17-N18-O19-H32 -121° | 1.43 |
| 3 | C5-C7-N8-C9 -93°; C7-N8-C9-C10 -9°; C13-C14-O15-C16 -1°; C14-C17-N18-O19 -158°; C17-N18-O19-H32 -122° | 1.48 |
| 4 | C5-C7-N8-C9 121°; C7-N8-C9-C10 -166°; C13-C14-O15-C16 3°; C14-C17-N18-O19 160°; C17-N18-O19-H32 -53° | 2.11 |
| 5 | C5-C7-N8-C9 122°; C7-N8-C9-C10 -167°; C13-C14-O15-C16 3°; C14-C17-N18-O19 -160°; C17-N18-O19-H32 53° | 2.38 |

### C#Cc1nc(Cl)c(SC)c(S(=O)(=O)c2ncn(C=C)n2)c1S

| conformer | shape | relative energy (kcal/mol) |
| --- | --- | --- |
| 1 | C5-C7-S8-C9 82°; C7-C10-S11-O12 57°; C10-S11-C14-N15 -33°; C16-N17-C18-C19 -179°; C10-C21-S22-H31 -2° | 0.00 |
| 2 | C5-C7-S8-C9 -64°; C7-C10-S11-O12 -173°; C10-S11-C14-N15 -38°; C16-N17-C18-C19 179°; C10-C21-S22-H31 -1° | 0.94 |
| 3 | C5-C7-S8-C9 -81°; C7-C10-S11-O12 172°; C10-S11-C14-N15 -151°; C16-N17-C18-C19 2°; C10-C21-S22-H31 1° | 1.21 |

### C#Cc1nc(Cl)c2c(Br)cc(S(=O)(=O)c3nnno3)c(Br)c2n1

| conformer | shape | relative energy (kcal/mol) |
| --- | --- | --- |
| 1 | C10-C11-S12-O13 127°; C11-S12-C15-N16 34° | 0.00 |
| 2 | C10-C11-S12-O13 12°; C11-S12-C15-N16 145° | 0.88 |
| 3 | C10-C11-S12-O13 110°; C11-S12-C15-N16 -95° | 5.61 |

### C#Cc1nc(F)n(CCOCc2ccccc2)n1

| conformer | shape | relative energy (kcal/mol) |
| --- | --- | --- |
| 1 | C5-N7-C8-C9 -94°; N7-C8-C9-O10 66°; C8-C9-O10-C11 -157°; C9-O10-C11-C12 68°; O10-C11-C12-C13 54° | 0.00 |
| 2 | C5-N7-C8-C9 -98°; N7-C8-C9-O10 62°; C8-C9-O10-C11 -176°; C9-O10-C11-C12 -69°; O10-C11-C12-C13 -51° | 1.66 |
| 3 | C5-N7-C8-C9 -72°; N7-C8-C9-O10 -67°; C8-C9-O10-C11 153°; C9-O10-C11-C12 -68°; O10-C11-C12-C13 -48° | 1.66 |
| 4 | C5-N7-C8-C9 -94°; N7-C8-C9-O10 60°; C8-C9-O10-C11 -169°; C9-O10-C11-C12 169°; O10-C11-C12-C13 -54° | 2.05 |
| 5 | C5-N7-C8-C9 -105°; N7-C8-C9-O10 64°; C8-C9-O10-C11 -100°; C9-O10-C11-C12 -62°; O10-C11-C12-C13 119° | 2.15 |

### C#Cc1nc(F)nnc1NN

| conformer | shape | relative energy (kcal/mol) |
| --- | --- | --- |
| 1 | N8-C9-N10-N11 -13°; C9-N10-N11-H14 -34° | 0.00 |
| 2 | N8-C9-N10-N11 135°; C9-N10-N11-H14 -34° | 3.82 |
| 3 | N8-C9-N10-N11 -131°; C9-N10-N11-H14 -145° | 4.54 |
| 4 | N8-C9-N10-N11 -12°; C9-N10-N11-H14 -99° | 5.47 |

15
C#Cc1nc(F)nnc1NN conformer 1, 0.00 kcal/mol
C 0.54 -3.03 -0.51
C 0.63 -1.93 -0.01
C 0.65 -0.61 0.51
N 1.39 -0.33 1.57
C 1.31 0.94 1.96
F 2.06 1.24 3.01
N 0.60 1.92 1.47
N -0.16 1.64 0.40
C -0.14 0.41 -0.10
N -0.86 0.15 -1.22
N -1.83 1.07 -1.68
H 0.49 -4.00 -0.94
H -1.11 -0.81 -1.39
H -2.25 1.52 -0.88
H -1.33 1.80 -2.19

15
C#Cc1nc(F)nnc1NN conformer 2, 3.82 kcal/mol
C -2.34 -0.28 1.52
C -1.20 -0.25 1.13
C 0.16 -0.17 0.71
N 1.09 -0.61 1.54
C 2.34 -0.42 1.14
F 3.28 -0.86 1.94
N 2.76 0.17 0.04
N 1.83 0.58 -0.82
C 0.55 0.41 -0.53
N -0.35 0.91 -1.45
N -1.47 0.14 -1.84
H -3.34 -0.32 1.87
H 0.13 1.28 -2.25
H -1.23 -0.85 -1.86
H -2.20 0.27 -1.17

15
C#Cc1nc(F)nnc1NN conformer 3, 4.54 kcal/mol
C -2.56 -0.11 -1.31
C -1.52 0.26 -0.83
C -0.33 0.75 -0.22
N -0.04 2.04 -0.35
C 1.02 2.45 0.33
F 1.32 3.72 0.19
N 1.79 1.77 1.13
N 1.54 0.46 1.24
C 0.52 -0.06 0.58
N 0.27 -1.41 0.80
N 0.11 -2.16 -0.39
H -3.47 -0.44 -1.75
H 0.96 -1.78 1.44
H -0.58 -2.88 -0.22
H 0.98 -2.61 -0.65

15
C#Cc1nc(F)nnc1NN conformer 4, 5.47 kcal/mol
C 2.91 0.81 0.01
C 1.85 0.44 -0.43
C 0.56 0.01 -0.87
N 0.34 -0.18 -2.15
C -0.90 -0.56 -2.44
F -1.15 -0.76 -3.72
N -1.91 -0.76 -1.63
N -1.69 -0.57 -0.32
C -0.48 -0.21 0.08
N -0.21 -0.07 1.42
N -1.27 -0.06 2.32
H 3.86 1.12 0.37
H 0.61 0.47 1.63
H -1.51 0.89 2.59
H -1.00 -0.58 3.15